Calculated bonds broken and formed (isolated molecules, 298.15 K, bond dissociation enthalpies in kJ/mol, ±2 kJ/mol):

C#CC1CC(F)CO1 + hydrogen bromide (Br) → C#CC1CC(Br)CO1 + hydrogen fluoride (F); broken C-F in C#CC1CC(F)CO1 470, Br-H in hydrogen bromide (Br) 365; formed C-Br in C#CC1CC(Br)CO1 286, F-H in hydrogen fluoride (F) 570; ΔH 835 - 856 = -21 kJ/mol

C#CC1CC(OC(C)=O)CO1 + hydrogen peroxide (OO) → peracetic acid (CC(=O)OO) + C#CC1CC(O)CO1; broken O-C in C#CC1CC(OC(C)=O)CO1 368, O-O in hydrogen peroxide (OO) 210; formed O-O in peracetic acid (CC(=O)OO) 192, C-O in C#CC1CC(O)CO1 395; ΔH 578 - 587 = -9 kJ/mol